**Deprotonation enthalpies (calculated, isolated molecules, 298.15 K, ±0.5 kcal/mol)**

OCCC1C=CC=CC=C1

ion formed: atom; deprotonation enthalpy (kcal/mol)
[O-]CCC1C=CC=CC=C1: O; 371.6

C#CCN1C=CC=CC1

[C-]#CCN1C=CC=CC1: C; 372.6

C1=CCNC=C1

C1=CC[N-]C=C1: N; 363.8

CC(=O)CN1C=CC=CC1

CC(=O)[CH-]N1C=CC=CC1: C; 355.4
[CH2-]C(=O)CN1C=CC=CC1: C; 360.4

CC(=O)ON1C=CC=CC1

[CH2-]C(=O)ON1C=CC=CC1: C; 364.2